## Electron affinities of radicals (computed, gas phase, 298.15 K, from a machine-learned potential, ±0.6 kcal/mol)

| radical | anion | electron affinity (kcal/mol) |
| --- | --- | --- |
| CSCOC(=O)[C](O)SC | CSCOC(=O)[C-](O)SC | 40.0 |
| CSCOC(=O)[C](O)c1ccccc1 | CSCOC(=O)[C-](O)c1ccccc1 | 43.6 |
| CSCOC(=O)C([O])c1ccccc1 | CSCOC(=O)C([O-])c1ccccc1 | 67.1 |